Bond dissociation enthalpy by substituent (calculated, isolated molecules, 298.15 K, machine-learned potential, ±0.02 eV)

substituent: molecule, product, bond dissociation enthalpy (eV)
- formyl: O=Cc1cccc(C(=O)NCc2ccccc2)c1, O=Cc1cccc(C(=O)[N]Cc2ccccc2)c1 + [H], 4.602
- bromo: O=C(NCc1ccccc1)c1cccc(Br)c1, O=C([N]Cc1ccccc1)c1cccc(Br)c1 + [H], 4.603
- methyl: Cc1cccc(C(=O)NCc2ccccc2)c1, Cc1cccc(C(=O)[N]Cc2ccccc2)c1 + [H], 4.604
- H: O=C(NCc1ccccc1)c1ccccc1, O=C([N]Cc1ccccc1)c1ccccc1 + [H], 4.604
- vinyl: C=Cc1cccc(C(=O)NCc2ccccc2)c1, C=Cc1cccc(C(=O)[N]Cc2ccccc2)c1 + [H], 4.604
- chloro: O=C(NCc1ccccc1)c1cccc(Cl)c1, O=C([N]Cc1ccccc1)c1cccc(Cl)c1 + [H], 4.608
- fluoro: O=C(NCc1ccccc1)c1cccc(F)c1, O=C([N]Cc1ccccc1)c1cccc(F)c1 + [H], 4.611
- ethynyl: C#Cc1cccc(C(=O)NCc2ccccc2)c1, C#Cc1cccc(C(=O)[N]Cc2ccccc2)c1 + [H], 4.614
- hydroxy: O=C(NCc1ccccc1)c1cccc(O)c1, O=C([N]Cc1ccccc1)c1cccc(O)c1 + [H], 4.615
- ethyl: CCc1cccc(C(=O)NCc2ccccc2)c1, CCc1cccc(C(=O)[N]Cc2ccccc2)c1 + [H], 4.619
- hydroxymethyl: O=C(NCc1ccccc1)c1cccc(CO)c1, O=C([N]Cc1ccccc1)c1cccc(CO)c1 + [H], 4.620
- mercapto: O=C(NCc1ccccc1)c1cccc(S)c1, O=C([N]Cc1ccccc1)c1cccc(S)c1 + [H], 4.621
- amino: Nc1cccc(C(=O)NCc2ccccc2)c1, Nc1cccc(C(=O)[N]Cc2ccccc2)c1 + [H], 4.624
- aminomethyl: NCc1cccc(C(=O)NCc2ccccc2)c1, NCc1cccc(C(=O)[N]Cc2ccccc2)c1 + [H], 4.628
- methylthio: CSc1cccc(C(=O)NCc2ccccc2)c1, CSc1cccc(C(=O)[N]Cc2ccccc2)c1 + [H], 4.629
- cyano: N#Cc1cccc(C(=O)NCc2ccccc2)c1, N#Cc1cccc(C(=O)[N]Cc2ccccc2)c1 + [H], 4.633
- methoxy: COc1cccc(C(=O)NCc2ccccc2)c1, COc1cccc(C(=O)[N]Cc2ccccc2)c1 + [H], 4.644

- carbamoyl: NC(=O)c1cccc(OCF)c1, NC(=O)c1[c]ccc(OCF)c1 + [H], 4.857
- dimethylamino: CN(C)c1cccc(OCF)c1, CN(C)c1[c]ccc(OCF)c1 + [H], 4.863
- acetyl: CC(=O)c1cccc(OCF)c1, CC(=O)c1[c]ccc(OCF)c1 + [H], 4.895
- vinyl: C=Cc1cccc(OCF)c1, C=Cc1[c]ccc(OCF)c1 + [H], 4.912
- methylthio: CSc1cccc(OCF)c1, CSc1[c]ccc(OCF)c1 + [H], 4.915
- phenyl: FCOc1cccc(-c2ccccc2)c1, FCOc1cc[c]c(-c2ccccc2)c1 + [H], 4.921
- benzyl: FCOc1cccc(Cc2ccccc2)c1, FCOc1cc[c]c(Cc2ccccc2)c1 + [H], 4.925
- H: FCOc1ccccc1, FCOc1cc[c]cc1 + [H], 4.928
- methoxy: COc1cccc(OCF)c1, COc1[c]ccc(OCF)c1 + [H], 4.929
- hydroxymethyl: OCc1cccc(OCF)c1, OCc1[c]ccc(OCF)c1 + [H], 4.944
- acetamido: CC(=O)Nc1cccc(OCF)c1, CC(=O)Nc1[c]ccc(OCF)c1 + [H], 4.944
- amino: Nc1cccc(OCF)c1, Nc1[c]ccc(OCF)c1 + [H], 4.949
- formyl: O=Cc1cccc(OCF)c1, O=Cc1[c]ccc(OCF)c1 + [H], 4.961
- methoxycarbonyl: COC(=O)c1cccc(OCF)c1, COC(=O)c1[c]ccc(OCF)c1 + [H], 4.971
- carboxy: O=C(O)c1cccc(OCF)c1, O=C(O)c1[c]ccc(OCF)c1 + [H], 4.978
- bromo: FCOc1cccc(Br)c1, FCOc1cc[c]c(Br)c1 + [H], 4.987
- chloro: FCOc1cccc(Cl)c1, FCOc1cc[c]c(Cl)c1 + [H], 5.005
- cyano: N#Cc1cccc(OCF)c1, N#Cc1[c]ccc(OCF)c1 + [H], 5.007
- methylsulfonyl: CS(=O)(=O)c1cccc(OCF)c1, CS(=O)(=O)c1[c]ccc(OCF)c1 + [H], 5.011
- fluoro: FCOc1cccc(F)c1, FCOc1cc[c]c(F)c1 + [H], 5.038

- carbamoyl: NC(=O)c1ccnc(Br)c1, NC(=O)c1[c]c(Br)ncc1 + [H], 4.875
- tert-butyl: CC(C)(C)c1ccnc(Br)c1, CC(C)(C)c1[c]c(Br)ncc1 + [H], 4.908
- acetyl: CC(=O)c1ccnc(Br)c1, CC(=O)c1[c]c(Br)ncc1 + [H], 4.920
- cyclopropyl: Brc1cc(C2CC2)ccn1, Brc1[c]c(C2CC2)ccn1 + [H], 4.929
- phenyl: Brc1cc(-c2ccccc2)ccn1, Brc1[c]c(-c2ccccc2)ccn1 + [H], 4.947
- methoxy: COc1ccnc(Br)c1, COc1[c]c(Br)ncc1 + [H], 4.951
- ethyl: CCc1ccnc(Br)c1, CCc1[c]c(Br)ncc1 + [H], 4.952
- hydroxymethyl: OCc1ccnc(Br)c1, OCc1[c]c(Br)ncc1 + [H], 4.952
- methyl: Cc1ccnc(Br)c1, Cc1[c]c(Br)ncc1 + [H], 4.953
- benzyl: Brc1cc(Cc2ccccc2)ccn1, Brc1[c]c(Cc2ccccc2)ccn1 + [H], 4.955
- mercapto: Sc1ccnc(Br)c1, Sc1[c]c(Br)ncc1 + [H], 4.961
- acetamido: CC(=O)Nc1ccnc(Br)c1, CC(=O)Nc1[c]c(Br)ncc1 + [H], 4.962
- formyl: O=Cc1ccnc(Br)c1, O=Cc1[c]c(Br)ncc1 + [H], 4.981
- methoxycarbonyl: COC(=O)c1ccnc(Br)c1, COC(=O)c1[c]c(Br)ncc1 + [H], 5.003
- carboxy: O=C(O)c1ccnc(Br)c1, O=C(O)c1[c]c(Br)ncc1 + [H], 5.009
- ethynyl: C#Cc1ccnc(Br)c1, C#Cc1[c]c(Br)ncc1 + [H], 5.010
- trifluoromethyl: FC(F)(F)c1ccnc(Br)c1, FC(F)(F)c1[c]c(Br)ncc1 + [H], 5.021
- cyano: N#Cc1ccnc(Br)c1, N#Cc1[c]c(Br)ncc1 + [H], 5.032
- fluoro: Fc1ccnc(Br)c1, Fc1[c]c(Br)ncc1 + [H], 5.063
- nitro: O=[N+]([O-])c1ccnc(Br)c1, O=[N+]([O-])c1[c]c(Br)ncc1 + [H], 5.083